# Conformers, computed (isolated molecules, atoms numbered as in the SMILES, hydrogens last, from a machine-learned potential, ±0.1 kcal/mol)

## Cc1ccc(C(=O)CCC(=O)C#N)cc1

conformer,shape,relative energy (kcal/mol)
1,C4-C5-C6-O7 1°; C5-C6-C8-C9 180°; C6-C8-C9-C10 68°; C8-C9-C10-O11 21°,0.00
2,C4-C5-C6-O7 0°; C5-C6-C8-C9 178°; C6-C8-C9-C10 66°; C8-C9-C10-O11 26°,0.03
3,C4-C5-C6-O7 -1°; C5-C6-C8-C9 179°; C6-C8-C9-C10 -67°; C8-C9-C10-O11 -20°,0.05
4,C4-C5-C6-O7 -179°; C5-C6-C8-C9 180°; C6-C8-C9-C10 180°; C8-C9-C10-O11 0°,0.76
5,C4-C5-C6-O7 -178°; C5-C6-C8-C9 173°; C6-C8-C9-C10 57°; C8-C9-C10-O11 -153°,0.77

## Cc1ccc(C(=O)CCC(=O)[C@@H]2CO2)cc1

conformer,shape,relative energy (kcal/mol)
1,C4-C5-C6-O7 -176°; C5-C6-C8-C9 -179°; C6-C8-C9-C10 69°; C8-C9-C10-O11 30°; C9-C10-C12-C13 55°,0.00
2,C4-C5-C6-O7 -178°; C5-C6-C8-C9 176°; C6-C8-C9-C10 171°; C8-C9-C10-O11 -13°; C9-C10-C12-C13 40°,2.54
3,C4-C5-C6-O7 174°; C5-C6-C8-C9 179°; C6-C8-C9-C10 -66°; C8-C9-C10-O11 -29°; C9-C10-C12-C13 -133°,2.86
4,C4-C5-C6-O7 3°; C5-C6-C8-C9 79°; C6-C8-C9-C10 -178°; C8-C9-C10-O11 14°; C9-C10-C12-C13 53°,3.60
5,C4-C5-C6-O7 -4°; C5-C6-C8-C9 -176°; C6-C8-C9-C10 -64°; C8-C9-C10-O11 -41°; C9-C10-C12-C13 129°,4.14

## Cc1ccc(C(=O)CCC(=O)CN)cc1

conformer,shape,relative energy (kcal/mol)
1,C4-C5-C6-O7 177°; C5-C6-C8-C9 -180°; C6-C8-C9-C10 -65°; C8-C9-C10-O11 -37°; C9-C10-C12-N13 178°,0.00
2,C4-C5-C6-O7 176°; C5-C6-C8-C9 -177°; C6-C8-C9-C10 -66°; C8-C9-C10-O11 -40°; C9-C10-C12-N13 177°,0.02
3,C4-C5-C6-O7 -1°; C5-C6-C8-C9 180°; C6-C8-C9-C10 -64°; C8-C9-C10-O11 -39°; C9-C10-C12-N13 178°,0.02
4,C4-C5-C6-O7 -4°; C5-C6-C8-C9 -178°; C6-C8-C9-C10 -67°; C8-C9-C10-O11 -35°; C9-C10-C12-N13 167°,0.63
5,C4-C5-C6-O7 -180°; C5-C6-C8-C9 -179°; C6-C8-C9-C10 179°; C8-C9-C10-O11 0°; C9-C10-C12-N13 180°,1.50

## Cc1ccc(C(=O)CCC(=O)CO)cc1

conformer,shape,relative energy (kcal/mol)
1,C4-C5-C6-O7 178°; C5-C6-C8-C9 -180°; C6-C8-C9-C10 -65°; C8-C9-C10-O11 -38°; C9-C10-C12-O13 174°; hydrogen bond O13-H···O11 2.04 Å,0.00
2,C4-C5-C6-O7 176°; C5-C6-C8-C9 -179°; C6-C8-C9-C10 -65°; C8-C9-C10-O11 -37°; C9-C10-C12-O13 174°; hydrogen bond O13-H···O11 2.04 Å,0.02
3,C4-C5-C6-O7 176°; C5-C6-C8-C9 -177°; C6-C8-C9-C10 -64°; C8-C9-C10-O11 -51°; C9-C10-C12-O13 -26°; hydrogen bond O13-H···O7 2.02 Å,1.11
4,C4-C5-C6-O7 180°; C5-C6-C8-C9 179°; C6-C8-C9-C10 -179°; C8-C9-C10-O11 1°; C9-C10-C12-O13 -179°; hydrogen bond O13-H···O11 2.02 Å,1.34

## Cc1ccc(C(=O)CCC(=O)Cl)cc1

conformer,shape,relative energy (kcal/mol)
1,C4-C5-C6-O7 -4°; C5-C6-C8-C9 -176°; C6-C8-C9-C10 70°; C8-C9-C10-O11 11°,0.00
2,C4-C5-C6-O7 -180°; C5-C6-C8-C9 180°; C6-C8-C9-C10 179°; C8-C9-C10-O11 -1°,0.38
3,C4-C5-C6-O7 -1°; C5-C6-C8-C9 -179°; C6-C8-C9-C10 -175°; C8-C9-C10-O11 61°,2.11

## Cc1ccc(C(=O)CCC(=O)F)cc1

conformer,shape,relative energy (kcal/mol)
1,C4-C5-C6-O7 -1°; C5-C6-C8-C9 -177°; C6-C8-C9-C10 69°; C8-C9-C10-O11 15°,0.00
2,C4-C5-C6-O7 180°; C5-C6-C8-C9 179°; C6-C8-C9-C10 180°; C8-C9-C10-O11 0°,0.28
3,C4-C5-C6-O7 0°; C5-C6-C8-C9 -178°; C6-C8-C9-C10 -59°; C8-C9-C10-O11 151°,1.28
4,C4-C5-C6-O7 3°; C5-C6-C8-C9 178°; C6-C8-C9-C10 179°; C8-C9-C10-O11 115°,1.48